Computed conformers (isolated molecules, atoms numbered as in the SMILES, hydrogens last, from a machine-learned potential, ±0.4 kJ/mol)

COB(O)[C@H]1CCC[C@@H](C=O)C1

| conformer | shape | ΔE (kJ/mol) |
| --- | --- | --- |
| 1 | C1-O2-B3-O4 -1°; O2-B3-O4-H16 -179°; O2-B3-C5-C6 51°; C8-C9-C10-O11 123°; B3 on C5 equatorial; C10 on C9 equatorial | 0.0 |
| 2 | C1-O2-B3-O4 1°; O2-B3-O4-H16 180°; O2-B3-C5-C6 -34°; C8-C9-C10-O11 -120°; B3 on C5 equatorial; C10 on C9 equatorial | 4.5 |
| 3 | C1-O2-B3-O4 0°; O2-B3-O4-H16 0°; O2-B3-C5-C6 -117°; C8-C9-C10-O11 -117°; B3 on C5 equatorial; C10 on C9 equatorial | 10.5 |
| 4 | C1-O2-B3-O4 0°; O2-B3-O4-H16 0°; O2-B3-C5-C6 164°; C8-C9-C10-O11 -121°; B3 on C5 equatorial; C10 on C9 equatorial | 11.7 |
| 5 | C1-O2-B3-O4 0°; O2-B3-O4-H16 0°; O2-B3-C5-C6 -34°; C8-C9-C10-O11 -116°; B3 on C5 equatorial; C10 on C9 equatorial | 11.9 |

CC(C)c1cccc(C(=O)OCO)c1

| conformer | shape | ΔE (kJ/mol) |
| --- | --- | --- |
| 1 | C1-C2-C4-C5 118°; C7-C8-C9-O10 177°; C8-C9-O11-C12 -179°; C9-O11-C12-O13 -68°; O11-C12-O13-H27 73°; hydrogen bond O13-H···O10 2.19 Å | 0.0 |
| 2 | C1-C2-C4-C5 118°; C7-C8-C9-O10 -3°; C8-C9-O11-C12 -179°; C9-O11-C12-O13 -68°; O11-C12-O13-H27 73°; hydrogen bond O13-H···O10 2.20 Å | 0.3 |
| 3 | C1-C2-C4-C5 -63°; C7-C8-C9-O10 176°; C8-C9-O11-C12 -179°; C9-O11-C12-O13 -69°; O11-C12-O13-H27 73°; hydrogen bond O13-H···O10 2.21 Å | 0.4 |
| 4 | C1-C2-C4-C5 -62°; C7-C8-C9-O10 -3°; C8-C9-O11-C12 -179°; C9-O11-C12-O13 -68°; O11-C12-O13-H27 73°; hydrogen bond O13-H···O10 2.20 Å | 0.5 |
| 5 | C1-C2-C4-C5 -119°; C7-C8-C9-O10 -4°; C8-C9-O11-C12 180°; C9-O11-C12-O13 179°; O11-C12-O13-H27 -70° | 15.6 |